## Tautomers (calculated, isolated molecules, 298.15 K, ±2 kJ/mol)

| tautomer A | tautomer B | ΔH (A to B) (kJ/mol) | ΔG (A to B) (kJ/mol) |
| --- | --- | --- | --- |
| CS(=O)(=O)c1nc(=S)cc[nH]1 | CS(=O)(=O)c1nccc(S)n1 | -31.2 | -31.1 |
| CS(=O)(=O)c1nccc(=S)[nH]1 | CS(=O)(=O)c1nccc(S)n1 | -0.4 | -1.7 |